**Electron affinities of radicals (calculated, gas phase, 298.15 K, ±0.02 eV)**

radical: anion | electron affinity (eV)
[C]#CCN=CCC=C: [C-]#CCN=CCC=C | 3.264